**Enthalpies of isomers (computed, isolated molecules, 298.15 K)**

C4H8O3Si (±0.18 kcal/mol)

isomer	enthalpy above the lowest of these (kcal/mol)
O=C(O)/C=C/[C@@H](O)[SiH3]	0.0
O=C(O)/C=C\[C@@H](O)[SiH3]	0.8

C12H16N4O3 (±0.8 kcal/mol)

isomer	enthalpy above the lowest of these (kcal/mol)
C[C@@H]1CC[C@H](C(=O)NC(=O)c2ccn[nH]2)[C@H]1C(N)=O	0.0
CC(=O)Nc1nnncc1C(=O)OC1CCCCC1	42.6
O=C(Nc1nnc2c(n1)CCO2)[C@@H]1CCC[C@H]1CO	48.1
C[C@@]1(NC(=O)Nc2cccnc2)COC[C@H]1/C=N\O	59.8
CC(=O)N[C@@]1(O)CC[C@@H]2[C@H](C1)[C@H]2/N=N/c1ccno1	91.5
O=C(N[C@@H]1COc2nocc21)[C@@H]1N[C@H]2NCCC[C@H]21	91.7
C=CONc1ccn(C(C)(C)[C@@H](C)[N+](=O)[O-])c1C#N	152.8

C11H13N (±0.2 kcal/mol)

isomer	enthalpy above the lowest of these (kcal/mol)
N#CC/C=C/C=C/C=C/C1CC1	0.0
N#CC/C=C/C=C\C=C\C1CC1	1.1
N#CC/C=C/C=C/C=C\C1CC1	1.5
N#CC/C=C/C=C\C=C/C1CC1	3.0

C16H26O3S (±0.3 kcal/mol)

isomer	enthalpy above the lowest of these (kcal/mol)
O=C(O[C@@H]1CCCCCO1)[C@H]1CCCS[C@@H]2CCC[C@H]12	0.0
O=C(O[C@@H]1CCCCCO1)[C@@H]1CCCS[C@@H]2CCC[C@@H]21	0.7
O=C(O[C@@H]1CCCCCO1)[C@H]1CCCS[C@H]2CCC[C@@H]21	0.7
O=C(O[C@@H]1CCCCCO1)[C@H]1CCCS[C@@H]2CCC[C@@H]12	2.8